**Computed tautomeric equilibria (isolated molecules, 298.15 K, ±0.3 to 0.7 kcal/mol)**

| tautomer A | tautomer B | ΔH (A to B) (kcal/mol) | ΔG (A to B) (kcal/mol) |
| --- | --- | --- | --- |
| CC(O)=NC(N)=O | CC(=O)NC(N)=O | -7.5 | -8.1 |
| CC(=O)NC(=N)O | CC(=O)NC(N)=O | -14.5 | -15.1 |
| CC(=O)N=C(N)O | CC(=O)NC(N)=O | -10.0 | -10.2 |
| C=C(O)NC(N)=O | CC(=O)NC(N)=O | -23.4 | -24.1 |
| C=C(O)Nc1cc(OC(=C)O)cc(C(=O)O)n1 | CC(=O)Nc1cc(OC(C)=O)cc(C(=O)O)n1 | -48.6 | -49.8 |
| C=C(O)Oc1cc(C(=O)O)[nH]c(=NC(C)=O)c1 | CC(=O)Nc1cc(OC(C)=O)cc(C(=O)O)n1 | -34.9 | -35.8 |
| CC(=O)Oc1cc(N=C(C)O)nc(C(=O)O)c1 | CC(=O)Nc1cc(OC(C)=O)cc(C(=O)O)n1 | -7.8 | -8.5 |
| C=C(O)N=c1cc(OC(=C)O)cc(C(=O)O)[nH]1 | CC(=O)Nc1cc(OC(C)=O)cc(C(=O)O)n1 | -59.2 | -60.4 |
| NC(O)=CC(O)=Cc1ccc(Cl)cc1 | NC(=O)CC(=O)Cc1ccc(Cl)cc1 | -22.6 | -23.3 |
| NC(O)=CC(=O)Cc1ccc(Cl)cc1 | NC(=O)CC(=O)Cc1ccc(Cl)cc1 | -3.1 | -3.9 |
| NC(=O)CC(O)=Cc1ccc(Cl)cc1 | NC(=O)CC(=O)Cc1ccc(Cl)cc1 | -4.9 | -5.4 |
| N=C(O)CC(O)=Cc1ccc(Cl)cc1 | NC(=O)CC(=O)Cc1ccc(Cl)cc1 | -19.4 | -20.1 |
| CCC1=C(CO)CC(=S)O1 | CCc1oc(S)cc1CO | -2.9 | -3.4 |
| C=C(O)Nc1cccc(NC(=O)CC2CC2)c1 | CC(=O)Nc1cccc(NC(=O)CC2CC2)c1 | -25.0 | -25.5 |
| CC(=O)Nc1cccc(NC(O)=CC2CC2)c1 | CC(=O)Nc1cccc(NC(=O)CC2CC2)c1 | -23.5 | -23.6 |
| CC(O)=Nc1cccc(NC(=O)CC2CC2)c1 | CC(=O)Nc1cccc(NC(=O)CC2CC2)c1 | -10.3 | -10.9 |
| CC(=O)Nc1cccc(N=C(O)CC2CC2)c1 | CC(=O)Nc1cccc(NC(=O)CC2CC2)c1 | -11.1 | -11.2 |
| OC=C(C=CB(O)O)C1CCC1 | O=CC(C=CB(O)O)C1CCC1 | -4.7 | -4.5 |